Tautomeric equilibria, calculated (gas phase, 298.15 K, ±1.4 to 4 kJ/mol)

| tautomer A | tautomer B | ΔH (A to B) (kJ/mol) | ΔG (A to B) (kJ/mol) |
| --- | --- | --- | --- |
| CNc1cc(CCO)ncc1OCC(F)(OC)C(=O)OC | CNC1=CC(=CCO)NC=C1OCC(F)(OC)C(=O)OC | 110 | 109 |
| CNc1cc(CCO)ncc1OCC(F)(OC)C(=O)OC | CN=c1cc(CCO)[nH]cc1OCC(F)(OC)C(=O)OC | 96 | 97 |
| NC=CC=CCN | N=CCC=CCN | 14 | 13 |
| Cc1cccc(CCC(=O)O)c1 | Cc1cccc(CC=C(O)O)c1 | 107 | 105 |
| c1ccc(-c2nc3ccc(C4CC4)cc3[nH]2)cc1 | c1ccc(-c2nc3cc(C4CC4)ccc3[nH]2)cc1 | 1 | 0 |